# Proton affinities of COC(O)(COc1ccccc1)P(C)C (computed, isolated molecules, 298.15 K, from a machine-learned potential, ±3 kJ/mol)

ion formed: atom, proton affinity (kJ/mol)
COC(O)(COc1ccccc1)[PH+](C)C: P, 968
C[OH+]C(O)(COc1ccccc1)P(C)C: O, 856
COC(O)(C[OH+]c1ccccc1)P(C)C: O, 840